Reaction enthalpies from bond strengths, calculated (isolated molecules, 298.15 K, bond dissociation enthalpies in kJ/mol, ±3 kJ/mol):

COC(=O)C1CCC(=O)C(C2CC2)C1 + OO -> COO + O=C(O)C1CCC(=O)C(C2CC2)C1; broken O-C in COC(=O)C1CCC(=O)C(C2CC2)C1 418.6, O-O in OO 209.5; formed O-O in COO 184.3, C-O in O=C(O)C1CCC(=O)C(C2CC2)C1 456.8; ΔH 628.1 - 641.1 = -13.0 kJ/mol